# Computed proton affinities (gas phase, 298.15 K, ±0.02 eV)

## COC1CCOC(O)C1

ion formed         atom  proton affinity (eV)
C[OH+]C1CCOC(O)C1  O     9.062
COC1CC[OH+]C(O)C1  O     8.874

## COC1CCS1

ion formed    atom  proton affinity (eV)
C[OH+]C1CCS1  O     8.352

## COC1CCSC(O)C1

ion formed         atom  proton affinity (eV)
COC1CC[SH+]C(O)C1  S     8.993

## COC1CCSC(S)C1

ion formed          atom  proton affinity (eV)
COC1CC[SH+]C(S)C1   S     8.901
COC1CCSC([SH2+])C1  S     8.746
C[OH+]C1CCSC(S)C1   O     8.404

## COC1CCSC1C

ion formed      atom  proton affinity (eV)
COC1CC[SH+]C1C  S     9.068
C[OH+]C1CCSC1C  O     8.752

## COC1CCSCC1

ion formed      atom  proton affinity (eV)
COC1CC[SH+]CC1  S     8.927
C[OH+]C1CCSCC1  O     8.809

## COC1CCSN1

ion formed      atom  proton affinity (eV)
COC1CCS[NH2+]1  N     9.342
COC1CC[SH+]N1   S     8.937